Distorted molecules, calculated positions (Å) and forces (kcal/mol/Å, ±0.2). Atoms in the order of the SMILES, hydrogens last

N[C@H]1C[C@@H]1/C=C\Br

Energy above the relaxed shape: 42.7 kcal/mol

atom x y z Fx Fy Fz
N1 -1.412 0.571 -1.718 57.0 -103.0 -104.3
C2 -0.777 -0.382 -0.849 -96.7 34.7 60.0
C3 0.511 -0.759 -1.080 112.7 -79.9 -2.9
C4 0.312 0.248 0.114 -1.1 27.4 -130.3
C5 0.516 -0.247 1.418 30.4 131.4 -26.5
C6 0.970 0.550 2.357 22.5 -16.5 85.0
Br7 1.562 2.338 2.170 -4.3 -8.9 -1.9
H8 -2.147 0.999 -1.360 -88.3 59.0 63.7
H9 -1.908 -0.042 -2.475 32.7 34.4 29.5
H10 -1.389 -1.186 -0.377 2.1 21.3 -5.9
H11 1.039 -0.484 -2.019 -6.4 -1.7 24.1
H12 0.720 -1.844 -0.674 -0.4 50.1 -27.7
H13 0.638 1.284 -0.341 -19.7 -46.6 42.0
H14 0.195 -1.145 1.571 -36.2 -122.5 33.1
H15 1.114 0.145 3.418 -4.4 20.8 -38.2

C=C[C@H](N)S/C=C/SC

Energy above the relaxed shape: 24.2 kcal/mol

atom x y z Fx Fy Fz
C1 -2.120 -2.280 -2.624 -18.4 -33.7 -87.5
C2 -0.851 -2.121 -2.255 -0.7 -3.8 -9.4
C3 -0.417 -1.598 -0.920 -1.0 0.3 0.8
N4 -1.516 -1.190 -0.095 -0.3 0.1 -0.1
S5 0.823 -0.263 -1.291 0.1 0.3 -0.3
C6 1.398 0.031 0.340 0.2 -0.6 0.0
C7 1.113 1.167 0.988 -0.5 0.7 0.1
S8 1.643 1.509 2.616 -0.1 -0.1 -0.2
C9 1.468 3.303 2.619 0.0 0.0 -0.3
H10 -2.934 -2.058 -1.949 -4.0 -2.1 -5.0
H11 -2.436 -2.771 -3.900 24.7 38.8 100.7
H12 -0.048 -2.369 -2.938 -0.1 0.4 0.7
H13 0.146 -2.370 -0.391 -0.3 -0.2 -0.1
H14 -1.176 -0.870 0.802 -0.2 0.1 0.0
H15 -2.000 -0.411 -0.528 0.1 0.0 0.2
H16 2.024 -0.728 0.798 0.0 -0.1 0.0
H17 0.498 1.924 0.512 0.3 -0.2 0.3
H18 2.164 3.760 1.921 -0.1 0.0 0.2
H19 0.447 3.587 2.375 0.2 0.0 0.1
H20 1.699 3.636 3.627 0.0 0.1 0.0

O=C=C(COc1ccccc1)[C@H]1CO1

Energy above the relaxed shape: 31.0 kcal/mol

atom x y z Fx Fy Fz
O1 -0.335 3.082 -0.756 -21.8 -42.8 18.4
C2 -0.865 2.069 -0.453 21.7 39.0 -27.2
C3 -1.496 0.926 -0.225 17.8 34.4 1.4
C4 -1.360 -0.197 -1.158 -32.2 -53.8 58.9
O5 -0.666 -1.339 -0.590 -18.7 10.1 2.3
C6 0.655 -1.204 -0.378 16.8 39.9 -41.4
C7 1.396 -0.185 -1.025 41.0 -8.6 -13.8
C8 2.817 -0.246 -0.976 1.0 25.0 51.4
C9 3.471 -1.150 -0.035 7.8 14.1 -42.6
C10 2.723 -2.162 0.558 -77.8 91.3 -73.0
C11 1.300 -2.157 0.333 49.3 -9.5 24.3
C12 -2.224 0.880 1.029 -19.5 -88.6 38.5
C13 -2.864 1.994 1.619 -47.7 14.7 49.3
O14 -3.715 1.005 1.027 20.2 4.1 -26.6
H15 -2.339 -0.626 -1.280 -13.0 -2.0 -2.9
H16 -1.034 0.019 -2.098 30.1 20.5 -55.4
H17 0.972 0.575 -1.695 0.5 -11.4 11.9
H18 3.395 0.656 -1.362 -16.8 -37.0 5.0
H19 4.587 -1.095 0.046 -29.3 -3.2 1.3
H20 3.121 -2.904 1.069 43.1 -72.6 57.2
H21 0.682 -2.887 0.772 -10.6 -23.0 11.3
H22 -2.066 -0.027 1.729 11.0 37.7 -29.7
H23 -3.101 1.964 2.711 21.9 15.0 -21.0
H24 -2.903 2.939 1.104 5.1 6.7 2.4

C#CC/C(O)=C\C(=O)CC(C)C

Energy above the relaxed shape: 113.2 kcal/mol

atom x y z Fx Fy Fz
C1 1.321 1.028 -5.348 -20.4 18.4 11.9
C2 0.983 1.033 -4.154 26.7 17.6 -97.6
C3 0.664 0.892 -2.780 5.4 68.2 13.9
C4 1.007 -0.389 -2.317 -59.9 -197.1 102.8
O5 1.283 -1.544 -3.243 -11.3 144.0 -22.6
C6 0.577 -0.904 -0.991 59.7 -49.9 -110.1
C7 0.175 -0.122 0.105 50.1 -21.2 7.0
O8 0.046 1.052 -0.106 -23.1 68.4 12.9
C9 0.213 -0.787 1.469 -368.8 121.7 -95.7
C10 -0.533 0.261 2.505 66.9 -104.2 -4.3
C11 -0.311 -0.446 3.865 2.6 118.4 31.8
C12 -1.943 0.324 2.168 -20.3 105.7 -76.4
H13 1.426 1.262 -6.454 -0.9 -16.0 51.3
H14 1.227 1.546 -2.092 6.8 8.4 -12.7
H15 -0.327 1.281 -2.516 -4.9 -17.6 -5.6
H16 1.256 -0.907 -4.116 9.8 -65.2 48.3
H17 0.765 -2.019 -0.833 -6.3 37.3 -9.1
H18 -0.561 -1.637 1.281 37.5 20.1 21.3
H19 1.010 -1.025 1.737 286.3 -92.8 91.3
H20 -0.006 1.196 2.558 -1.5 10.7 -11.2
H21 -0.730 -1.382 3.905 -18.0 -50.2 6.3
H22 -0.733 0.268 4.704 5.2 -36.7 -31.4
H23 0.744 -0.377 4.106 6.1 -17.1 -2.6
H24 -2.311 1.005 2.885 -27.2 18.1 22.3
H25 -2.120 1.013 1.105 9.4 -55.2 63.2
H26 -2.540 -0.535 2.203 -9.7 -33.6 -5.1

CN(C)[C@H]1CCC[C@H](OP(=O)(O)O)C1

Energy above the relaxed shape: 221.6 kcal/mol

atom x y z Fx Fy Fz
C1 0.254 -1.930 2.328 -219.2 -72.3 98.5
N2 -0.412 -1.901 1.108 -12.0 -61.5 1.9
C3 0.144 -2.735 0.211 30.4 -198.3 -79.0
C4 -0.663 -0.736 0.526 64.3 196.6 53.1
C5 -1.458 0.223 1.369 -136.0 -32.9 -149.2
C6 -1.784 1.591 0.623 6.1 -10.6 113.2
C7 -0.649 2.508 0.618 35.9 -81.4 -163.4
C8 0.479 1.411 -0.401 26.8 98.5 266.3
O9 -0.132 1.446 -1.483 -3.5 -60.4 -226.7
P10 1.085 1.130 -2.749 -185.5 275.6 -20.8
O11 2.139 2.115 -2.783 7.4 17.9 -0.7
O12 -0.004 1.172 -3.983 27.2 -121.8 98.9
O13 1.542 -0.175 -2.708 -154.9 -196.3 126.2
C14 0.644 0.192 0.444 4.7 -60.0 -37.4
H15 1.180 -1.816 2.443 178.1 31.1 0.3
H16 -0.329 -1.208 3.053 30.7 -36.1 -25.9
H17 0.048 -3.092 2.737 12.2 68.1 -14.6
H18 0.138 -3.940 0.468 -13.0 57.4 13.0
H19 1.149 -2.829 -0.139 45.6 38.4 19.6
H20 -0.219 -2.956 -0.808 -36.7 31.9 8.4
H21 -1.017 -0.669 -0.433 -30.9 -23.9 -51.3
H22 -1.263 0.394 2.305 42.9 16.4 117.2
H23 -2.457 -0.350 1.346 15.1 25.1 15.8
H24 -2.187 1.406 -0.285 -33.5 -8.4 -63.2
H25 -2.449 2.095 1.323 -26.1 -6.7 -9.6
H26 -0.297 2.671 1.510 49.5 30.2 107.7
H27 -0.680 3.290 -0.107 -7.1 22.0 3.3
H28 1.372 1.980 -0.359 28.5 12.3 -5.9
H29 0.052 1.922 -4.431 7.2 120.1 -69.7
H30 2.262 -0.364 -3.065 230.2 -68.1 -107.1
H31 1.324 -0.358 -0.165 26.3 -25.8 -7.5
H32 1.136 0.217 1.432 -10.6 22.8 -11.6

CC#CCC(=O)O/N=C\c1ccc(OC)cc1

Energy above the relaxed shape: 42.0 kcal/mol

atom x y z Fx Fy Fz
C1 -1.947 -2.063 -2.253 0.4 -0.2 -0.1
C2 -0.661 -2.660 -1.907 1.6 -0.9 0.1
C3 0.411 -3.129 -1.617 -1.8 0.5 -0.6
C4 1.718 -3.683 -1.276 0.0 -0.4 -0.4
C5 2.788 -2.653 -0.963 2.3 -1.5 -0.9
O6 3.948 -2.795 -1.202 -1.6 0.2 0.3
O7 2.226 -1.580 -0.342 1.3 6.9 2.7
N8 3.190 -0.626 0.063 29.4 -14.1 -5.6
C9 2.626 0.435 0.511 53.2 -56.9 -23.2
C10 1.273 0.611 0.564 -15.0 236.9 101.4
C11 1.058 2.140 1.214 -8.8 -63.8 -27.6
C12 -0.204 2.684 1.423 36.4 -6.0 -2.0
C13 -1.327 1.935 1.082 -14.6 -27.9 -11.9
O14 -2.604 2.354 1.238 1.9 1.1 0.5
C15 -2.798 3.639 1.801 -0.4 1.6 0.1
C16 -1.168 0.656 0.540 -10.9 28.3 11.7
C17 0.089 0.124 0.335 -46.9 -95.4 -41.8
H18 -1.894 -0.978 -2.172 -0.1 0.3 0.1
H19 -2.228 -2.313 -3.274 0.0 -0.1 0.1
H20 -2.731 -2.418 -1.586 -0.2 0.0 0.1
H21 1.635 -4.322 -0.394 0.0 0.2 -0.1
H22 2.108 -4.298 -2.084 -0.2 0.3 0.6
H23 3.373 1.153 0.833 -11.0 3.0 1.0
H24 1.927 2.726 1.480 2.4 -2.3 -0.9
H25 -0.295 3.674 1.842 0.9 1.0 0.5
H26 -2.352 4.415 1.177 -0.4 -0.3 0.4
H27 -3.873 3.785 1.846 0.5 -0.1 0.1
H28 -2.381 3.694 2.807 -0.3 0.2 0.0
H29 -2.054 0.091 0.290 1.7 -0.6 -0.2
H30 0.181 -0.861 -0.088 -19.7 -9.9 -4.5

FC=C=Cc1ccc(F)cc1

Energy above the relaxed shape: 6.7 kcal/mol

atom x y z Fx Fy Fz
F1 3.347 2.083 1.935 -8.7 -4.1 9.4
C2 2.232 1.462 2.413 0.5 -5.9 -6.5
C3 1.139 1.408 1.695 38.1 -4.6 19.2
C4 0.047 1.326 1.014 -38.9 2.7 -18.7
C5 -0.335 0.293 0.013 -1.3 18.7 13.5
C6 -1.582 0.367 -0.614 28.9 -23.7 1.3
C7 -1.939 -0.621 -1.548 -41.4 48.1 23.6
C8 -1.120 -1.619 -1.781 91.6 -66.6 -19.2
F9 -1.374 -2.591 -2.708 -9.5 14.9 12.9
C10 0.179 -1.714 -1.190 -30.1 11.0 -3.9
C11 0.552 -0.747 -0.285 10.3 -11.0 1.4
H12 2.361 0.962 3.375 2.5 8.6 -8.4
H13 -0.680 2.114 1.210 -2.0 -2.9 -5.0
H14 -2.261 1.131 -0.344 -12.2 15.1 1.8
H15 -2.896 -0.613 -1.997 -17.9 3.1 -11.0
H16 0.823 -2.522 -1.456 4.6 -8.4 -3.0
H17 1.531 -0.822 0.217 -14.5 5.1 -7.3